**Vibrations of COC(=O)[C@@H](CCO)C(=O)NCS(C)(=O)=O, C8H15NO6S, computed (gas phase, harmonic)**

Vibrational wavenumbers, cm⁻¹: 30, 32, 47, 52, 89, 104, 117, 140, 156, 178, 189, 207, 234, 238, 256, 272, 294, 320, 340, 375, 402, 429, 478, 518, 530, 591, 649, 674, 714, 739, 748, 758, 781, 824, 880, 927, 964, 976, 982, 1012, 1036, 1065, 1085, 1105, 1158, 1172, 1185, 1203, 1212, 1231, 1257, 1275, 1308, 1327, 1333, 1354, 1370, 1376, 1404, 1419, 1436, 1452, 1455, 1470, 1483, 1485, 1498, 1507, 1520, 1590, 1711, 1772, 3045, 3049, 3062, 3071, 3085, 3097, 3110, 3122, 3156, 3159, 3168, 3184, 3190, 3547, 3758
Zero-point energy: 653.8 kJ/mol
Entropy at 298.15 K (vibrations below 60 cm^-1 counted as 60): 567.3 J/(mol K)
Rotational constants (GHz): 0.775, 0.290, 0.241